## Computed bond strengths (isolated molecules, 298.15 K, from a machine-learned potential, ±1.8 kJ/mol)

### OCCCO[SiH3]

bond	radicals formed	bond dissociation enthalpy (kJ/mol)
O-Si	[O]CCCO + [SiH3]	471.6
O-H	[O]CCCO[SiH3] + hydrogen atom ([H])	441.3
C-H	OC[CH]CO[SiH3] + hydrogen atom ([H])	422.9
C-O	[CH2]CCO + [O][SiH3]	410.2
C-H	OCC[CH]O[SiH3] + hydrogen atom ([H])	401.9
C-O	hydroxyl radical ([OH]) + [CH2]CCO[SiH3]	399.4
C-H	O[CH]CCO[SiH3] + hydrogen atom ([H])	391.7
Si-H	OCCCO[SiH2] + hydrogen atom ([H])	388.6
C-C	[CH2]CO + [CH2]O[SiH3]	372.6
C-C	[CH2]O + [CH2]CO[SiH3]	371.2

### Cn1nnc(S)n1

bond	radicals formed	bond dissociation enthalpy (kJ/mol)
C-H	[CH2]n1nnc(S)n1 + hydrogen atom ([H])	400.0
C-S	Cn1n[c]nn1 + sulfanyl radical ([SH])	399.9
C-N	methyl radical ([CH3]) + SC1=N[N]N=N1	379.6
S-H	Cn1nnc([S])n1 + hydrogen atom ([H])	353.8

### CC(Br)=NO

bond	radicals formed	bond dissociation enthalpy (kJ/mol)
C-C	methyl radical ([CH3]) + ON=[C]Br	422.7
C-H	[CH2]C(Br)=NO + hydrogen atom ([H])	380.5
O-H	CC(Br)=N[O] + hydrogen atom ([H])	363.2
C-Br	C[C]=NO + bromine atom ([Br])	316.1
N-O	CC(=[N])Br + hydroxyl radical ([OH])	254.2

### CCC(=O)F

bond	radicals formed	bond dissociation enthalpy (kJ/mol)
C-F	CC[C]=O + fluorine atom ([F])	510.1
C-H	[CH2]CC(=O)F + hydrogen atom ([H])	427.8
C-C	ethyl radical ([CH2]C) + O=[C]F	405.6
C-H	C[CH]C(=O)F + hydrogen atom ([H])	391.1
C-C	methyl radical ([CH3]) + [CH2]C(=O)F	363.7

### CS(=O)CC[SiH3]

bond	radicals formed	bond dissociation enthalpy (kJ/mol)
C-H	[CH2]S(=O)CC[SiH3] + hydrogen atom ([H])	422.6
C-H	CS(=O)C[CH][SiH3] + hydrogen atom ([H])	406.3
C-H	CS(=O)[CH]C[SiH3] + hydrogen atom ([H])	402.9
Si-H	CS(=O)CC[SiH2] + hydrogen atom ([H])	387.0
C-C	[CH2]S(C)=O + [CH2][SiH3]	365.2
C-Si	[CH2]CS(C)=O + [SiH3]	354.4
C-S	methyl radical ([CH3]) + O=[S]CC[SiH3]	228.7
C-S	C[S]=O + [CH2]C[SiH3]	219.5

### CC(C)(C)c1ccoc1

bond	radicals formed	bond dissociation enthalpy (kJ/mol)
C-H	CC(C)(C)c1[c]occ1 + hydrogen atom ([H])	500.2
C-H	CC(C)(C)c1c[c]oc1 + hydrogen atom ([H])	499.5
C-H	CC(C)(C)c1[c]coc1 + hydrogen atom ([H])	499.1
C-C	tert-butyl radical (C[C](C)C) + [c]1ccoc1	447.7
C-H	[CH2]C(C)(C)c1ccoc1 + hydrogen atom ([H])	429.7
C-C	methyl radical ([CH3]) + C[C](C)c1ccoc1	323.9